Calculated tautomeric equilibria (gas phase, 298.15 K, ±0.5 kcal/mol):

| tautomer A | tautomer B | ΔH (A to B) (kcal/mol) | ΔG (A to B) (kcal/mol) |
| --- | --- | --- | --- |
| CC(C)COC(=O)C(N)Cc1ccccc1 | CC(C)COC(O)C(=N)Cc1ccccc1 | 20.1 | 19.8 |
| CC(C)COC(=O)C(N)Cc1ccccc1 | CC(C)COC(O)C(N)=Cc1ccccc1 | 20.2 | 19.7 |
| CC(C)COC(=O)C(N)Cc1ccccc1 | CC(C)COC(O)=C(N)Cc1ccccc1 | 23.3 | 22.6 |
| CC(C)COC(=O)C(N)F | CC(C)COC(O)C(=N)F | 18.7 | 19.0 |
| CC(C)COC(=O)C(N)F | CC(C)COC(O)=C(N)F | 31.5 | 30.9 |
| CC(C)COC(=O)C(N)O | CC(C)COC(O)C(N)=O | -1.9 | -1.9 |
| CC(C)COC(=O)C(N)O | CC(C)COC(O)C(=N)O | 11.1 | 11.4 |
| CC(C)COC(=O)C(N)O | CC(C)COC(O)=C(N)O | 26.3 | 26.3 |
| CC(C)COC(=O)C(N)S | CC(C)COC(O)C(N)=S | 7.4 | 7.8 |
| CC(C)COC(=O)C(N)S | CC(C)COC(O)=C(N)S | 21.8 | 22.0 |
| CC(C)COC(=O)C(N)S | CC(C)COC(O)C(=N)S | 19.6 | 19.7 |
| CC(N)C(=O)OCBr | CC(=N)C(O)OCBr | 13.7 | 13.9 |
| CC(N)C(=O)OCBr | C=C(N)C(O)OCBr | 21.0 | 21.5 |
| CC(N)C(=O)OCBr | CC(N)=C(O)OCBr | 20.3 | 20.5 |
| CC(N)C(=O)OCC#N | C=C(N)C(O)OCC#N | 20.3 | 21.0 |
| CC(N)C(=O)OCC#N | CC(N)=C(O)OCC#N | 21.2 | 21.5 |
| CC(N)C(=O)OCC#N | CC(=N)C(O)OCC#N | 14.8 | 15.1 |